**Proton affinities (calculated, isolated molecules, 298.15 K, ±0.5 kcal/mol)**

CC(=O)c1cc(C(F)(F)F)nc([N+](=O)[O-])n1

ion formed: atom, proton affinity (kcal/mol)
CC(=O)c1cc(C(F)(F)F)nc([N+](=O)[O-])[nH+]1: N, 193.7
CC(=O)c1cc(C(F)(F)F)[nH+]c([N+](=O)[O-])n1: N, 190.8
CC(=[OH+])c1cc(C(F)(F)F)nc([N+](=O)[O-])n1: O, 184.0

COC(=O)c1cccc2cc(N)[nH]c12

COC(=[OH+])c1cccc2cc(N)[nH]c12: O, 207.6
COC(=O)c1cccc2cc([NH3+])[nH]c12: N, 206.8
C[OH+]C(=O)c1cccc2cc(N)[nH]c12: O, 187.1

COCC(=O)C1CC1

COCC(=[OH+])C1CC1: O, 211.1

C=COCF

C=C[OH+]CF: O, 173.3